Distorted molecules: calculated positions (Å) and forces (eV/Å, ±0.009); atoms in the order of the SMILES, hydrogens last

# COC(=O)[C@H](CN)Cc1ccc([N+](=O)[O-])cc1

Energy above the relaxed shape: 1.38 eV

atom x y z Fx Fy Fz
C1 1.44 0.03 -2.53 0.29 0.07 -0.17
O2 0.33 -0.44 -1.76 -0.92 1.37 -0.04
C3 -0.64 0.45 -1.57 0.61 6.00 -2.86
O4 -0.63 1.79 -2.13 0.03 -8.02 3.31
C5 -1.73 -0.09 -0.67 0.05 0.59 -0.27
C6 -3.10 0.35 -1.19 -0.11 0.04 -0.04
N7 -3.28 -0.09 -2.57 0.01 -0.03 0.00
C8 -1.51 0.45 0.76 0.03 0.06 0.08
C9 -0.15 0.12 1.30 0.02 0.01 0.00
C10 0.12 -1.14 1.84 -0.03 0.00 0.00
C11 1.39 -1.47 2.29 0.04 -0.03 0.01
C12 2.39 -0.52 2.19 0.00 -0.02 0.01
N13 3.74 -0.86 2.66 -0.01 -0.02 0.00
O14 3.91 -1.98 3.11 -0.01 0.00 0.00
O15 4.61 0.00 2.56 0.01 0.01 0.00
C16 2.16 0.75 1.66 0.04 0.02 0.00
C17 0.89 1.06 1.22 -0.05 0.03 -0.02
H18 2.13 -0.80 -2.59 -0.01 -0.03 0.02
H19 1.11 0.34 -3.51 -0.05 0.00 0.04
H20 1.91 0.88 -2.02 -0.06 -0.02 0.01
H21 -1.67 -1.17 -0.67 0.08 0.02 -0.08
H22 -3.86 -0.12 -0.57 0.01 -0.02 0.00
H23 -3.19 1.43 -1.07 0.03 -0.01 0.00
H24 -2.78 0.53 -3.19 0.03 0.03 0.02
H25 -4.25 -0.04 -2.83 -0.02 -0.01 0.01
H26 -1.65 1.54 0.74 0.00 -0.02 -0.02
H27 -2.28 0.03 1.40 -0.01 -0.02 -0.03
H28 -0.68 -1.87 1.91 -0.01 -0.01 0.00
H29 1.61 -2.44 2.71 0.00 0.02 -0.01
H30 2.97 1.46 1.61 -0.02 -0.02 0.00
H31 0.69 2.04 0.80 0.00 -0.01 -0.01

# COCC(=O)O[C@H](C)C[C@@H]1CO1

Energy above the relaxed shape: 3.80 eV

atom x y z Fx Fy Fz
C1 0.07 2.33 -2.58 2.22 1.73 3.65
O2 -0.28 1.19 -3.16 0.07 -2.76 -1.69
C3 -0.83 0.30 -2.30 -1.17 -3.30 1.70
C4 0.26 -0.32 -1.27 -1.81 1.01 -1.34
O5 1.43 0.02 -1.36 -2.53 -2.15 1.56
O6 -0.56 -1.23 -0.36 3.79 1.27 -2.84
C7 0.33 -1.78 0.67 1.60 3.22 -2.07
C8 -0.08 -3.13 0.98 -6.26 0.35 -7.78
C9 0.09 -0.78 1.72 2.47 0.81 4.93
C10 0.67 0.68 1.66 0.34 -4.72 -4.75
C11 0.16 1.78 2.28 -4.75 4.01 2.00
O12 -0.28 1.49 0.89 1.24 0.89 0.91
H13 0.93 2.27 -1.70 -2.26 -0.05 -2.10
H14 0.41 2.94 -3.33 1.30 1.48 -1.73
H15 -0.81 2.82 -2.24 -0.81 0.58 1.13
H16 -1.23 -0.67 -2.89 0.63 2.46 1.37
H17 -1.65 0.79 -1.64 1.07 -0.97 -1.04
H18 1.43 -1.73 0.33 -1.55 -0.06 0.26
H19 -0.03 -3.80 -0.02 0.13 1.46 2.48
H20 0.41 -3.50 1.69 4.00 -3.35 5.83
H21 -1.18 -3.05 1.21 1.10 -0.47 0.11
H22 -0.95 -0.79 2.07 0.10 0.27 -0.29
H23 0.71 -1.14 2.60 -0.74 -0.16 -0.25
H24 1.65 0.72 1.19 0.15 -0.03 0.36
H25 0.58 2.82 2.45 0.16 -1.73 -0.35
H26 -0.79 1.62 2.88 1.52 0.19 -0.08

# CCCC(=S)C(F)(F)F

Energy above the relaxed shape: 3.43 eV

atom x y z Fx Fy Fz
C1 -2.28 -0.19 0.64 3.53 6.54 5.48
C2 -1.11 0.28 -0.10 0.49 0.88 -3.48
C3 0.26 0.19 0.58 -2.17 4.91 2.17
C4 1.35 0.73 -0.30 -1.83 -9.28 2.50
S5 1.85 2.07 -0.57 2.45 8.69 -1.57
C6 2.14 -0.47 -0.80 -0.93 -1.86 -5.52
F7 2.77 -1.21 0.04 0.68 -0.05 1.61
F8 2.96 -0.16 -1.83 0.81 0.88 1.16
F9 1.33 -1.39 -1.54 -0.46 0.96 1.82
H10 -2.40 0.62 1.66 0.26 -2.11 -2.48
H11 -2.13 -1.04 1.11 0.17 -4.58 1.69
H12 -3.09 0.01 0.16 -5.08 0.27 -2.96
H13 -1.17 -0.50 -1.03 0.83 2.24 1.33
H14 -1.24 1.45 -0.44 0.24 -3.13 0.39
H15 0.17 0.89 1.62 0.31 -1.62 -2.79
H16 0.44 -0.75 0.93 0.70 -2.74 0.66

# NC(=O)COC(=O)/C=C\C1CC1

Energy above the relaxed shape: 1.15 eV

atom x y z Fx Fy Fz
N1 3.00 -2.82 -1.58 -0.54 -0.94 0.97
C2 3.13 -1.67 -2.26 -11.51 -2.27 11.80
O3 3.86 -1.50 -3.03 12.69 3.07 -13.30
C4 2.16 -0.56 -1.89 -0.50 0.07 0.46
O5 1.24 -1.02 -0.90 -0.16 0.18 0.07
C6 0.39 -0.07 -0.44 0.06 -0.08 -0.05
O7 0.43 1.07 -0.82 -0.02 0.03 0.01
C8 -0.52 -0.66 0.56 -0.04 0.01 0.04
C9 -1.46 0.03 1.23 0.01 -0.02 -0.01
C10 -1.77 1.46 1.16 -0.02 -0.01 0.01
C11 -3.22 1.86 1.34 0.03 -0.01 0.01
C12 -2.24 2.13 2.43 -0.01 -0.01 0.01
H13 3.62 -3.58 -1.80 -0.05 0.02 0.03
H14 2.28 -2.94 -0.89 0.06 -0.10 0.00
H15 2.73 0.29 -1.51 0.01 0.01 0.01
H16 1.63 -0.24 -2.79 -0.02 0.00 -0.03
H17 -0.41 -1.72 0.73 0.00 0.01 0.00
H18 -2.06 -0.53 1.94 0.00 0.00 0.00
H19 -1.18 2.05 0.48 0.01 0.01 -0.01
H20 -3.57 2.69 0.75 -0.01 0.01 -0.02
H21 -3.94 1.06 1.49 -0.01 -0.01 0.00
H22 -2.29 1.52 3.32 0.00 0.00 -0.01
H23 -1.91 3.14 2.59 0.00 0.02 0.00

# C=C[C@H](N/C=C/CC(C)=O)NC(C)=O

Energy above the relaxed shape: 9.83 eV

atom x y z Fx Fy Fz
C1 -2.45 2.59 1.69 0.28 -14.77 -1.29
C2 -2.22 2.36 0.46 0.53 7.03 -2.06
C3 -2.20 1.35 -0.45 5.28 -6.32 -0.93
N4 -2.04 0.08 0.31 1.12 -3.89 -0.30
C5 -0.73 -0.22 0.94 -0.23 0.40 -0.15
C6 0.03 -1.44 0.71 0.49 6.55 4.39
C7 1.38 -1.61 1.53 -0.90 6.25 -2.80
C8 2.69 -1.61 0.48 -4.29 -1.47 8.03
C9 3.87 -1.97 1.24 3.83 -4.55 -5.79
O10 2.38 -1.19 -0.52 0.67 2.12 -7.35
N11 -1.02 1.49 -1.47 -6.63 -2.67 -0.27
C12 -1.02 0.24 -2.41 17.83 17.31 3.15
C13 0.42 0.32 -3.01 2.38 2.37 1.08
O14 -1.65 -0.59 -2.52 -13.96 -14.76 -1.48
H15 -2.72 1.54 2.34 0.83 2.67 -1.59
H16 -2.64 3.28 2.20 -1.95 10.81 6.51
H17 -2.07 3.25 -0.17 -0.04 0.46 0.46
H18 -3.05 1.24 -1.00 -2.87 -0.13 -1.68
H19 -2.19 -0.80 -0.26 -0.36 1.92 0.53
H20 -0.60 0.75 1.67 0.91 -3.01 -1.64
H21 -0.34 -2.17 0.12 -0.92 -1.98 -1.84
H22 1.44 -0.67 2.32 0.10 -2.53 -1.92
H23 1.38 -2.47 1.98 -0.04 -4.71 3.14
H24 4.75 -1.56 0.54 -1.12 -1.50 1.56
H25 3.94 -3.16 1.54 -0.14 3.47 -0.81
H26 3.84 -1.34 1.98 0.04 2.76 4.69
H27 -0.37 2.03 -0.98 2.48 0.29 -0.06
H28 0.73 1.54 -3.08 -0.70 -3.54 0.03
H29 1.26 -0.22 -2.32 -2.43 1.38 -1.33
H30 0.51 -0.14 -3.98 -0.20 0.04 -0.30

# C=CC/C(CF)=N/C

Energy above the relaxed shape: 0.25 eV

atom x y z Fx Fy Fz
C1 -2.08 -2.07 -0.08 0.00 -0.03 0.01
C2 -1.84 -0.77 0.08 0.03 0.01 0.03
C3 -0.87 -0.20 1.07 -0.04 0.02 -0.02
C4 0.30 0.43 0.35 0.31 0.25 -0.19
C5 1.33 -0.50 -0.24 -0.02 0.03 -0.02
F6 1.22 -1.77 0.28 0.01 -0.02 0.00
N7 0.34 1.69 0.20 0.05 0.79 -0.13
C8 1.43 2.35 -0.57 0.83 -5.99 0.09
H9 -2.79 -2.42 -0.82 -0.01 -0.01 -0.01
H10 -1.57 -2.81 0.52 -0.01 0.01 -0.01
H11 -2.36 -0.04 -0.54 -0.01 0.01 -0.01
H12 -0.52 -0.98 1.74 0.01 0.00 0.00
H13 -1.34 0.60 1.65 -0.01 0.00 0.00
H14 1.21 -0.56 -1.32 -0.01 -0.01 -0.01
H15 2.34 -0.14 -0.02 0.03 0.01 0.00
H16 2.41 2.04 -0.11 -0.62 0.62 -0.31
H17 1.45 1.89 -1.59 -0.04 0.72 0.60
H18 1.32 3.34 -0.60 -0.51 3.58 -0.04